## Vibrations of Nc1ccc(Cn2nnc(CO)n2)c(/C=N\O)c1, C10H12N6O2 (calculated, gas phase, harmonic)

Frequencies (harmonic, cm-1): 19, 24, 32, 59, 77, 107, 132, 154, 183, 209, 252, 279, 288, 302, 336, 352, 376, 392, 439, 449, 481, 487, 528, 556, 604, 636, 693, 703, 712, 724, 767, 802, 811, 838, 852, 880, 894, 929, 955, 974, 987, 1020, 1052, 1076, 1109, 1113, 1140, 1180, 1193, 1214, 1232, 1241, 1298, 1321, 1338, 1346, 1352, 1367, 1383, 1396, 1405, 1426, 1443, 1470, 1476, 1518, 1553, 1557, 1632, 1657, 1674, 1696, 3019, 3103, 3124, 3166, 3168, 3174, 3174, 3189, 3572, 3675, 3811, 3837
Zero-point energy: 611.1 kJ/mol
Entropy at 298.15 K (vibrations below 60 cm^-1 counted as 60): 545.9 J/(mol K)
Rotational constants (GHz): 0.656, 0.234, 0.196